Geometry and vibrations of CC(=O)NC[Si](C)(C)C[P@](C)c1cc2ncncc2c(F)n1, C14H20FN4OPSi (calculated, gas phase, Å, at the energy minimum)

Frequencies (harmonic, cm-1): 23, 26, 35, 47, 66, 85, 94, 103, 127, 136, 147, 148, 152, 164, 173, 182, 186, 206, 212, 222, 241, 265, 272, 289, 297, 308, 339, 370, 401, 452, 465, 502, 538, 544, 587, 589, 602, 623, 637, 653, 656, 674, 694, 707, 712, 717, 737, 777, 782, 783, 814, 819, 857, 862, 890, 895, 910, 914, 934, 938, 957, 1005, 1021, 1055, 1059, 1071, 1108, 1118, 1122, 1151, 1197, 1250, 1280, 1289, 1294, 1299, 1310, 1316, 1338, 1375, 1395, 1405, 1406, 1436, 1452, 1455, 1456, 1460, 1467, 1468, 1470, 1476, 1481, 1482, 1495, 1558, 1601, 1621, 1666, 1730, 3008, 3026, 3029, 3032, 3035, 3048, 3067, 3096, 3110, 3112, 3114, 3120, 3127, 3129, 3130, 3144, 3186, 3197, 3219, 3627
Zero-point energy: 205.5 kcal/mol
Entropy at 298.15 K (vibrations below 60 cm^-1 counted as 60): 688.0 J/(mol K)
Rotational constants (GHz): 0.314, 0.196, 0.160

42
CC(=O)NC[Si](C)(C)C[P@](C)c1cc2ncncc2c(F)n1 C14H20FN4OPSi
C 1.738 -0.347 -3.105
C 1.514 0.974 -2.409
O 2.441 1.647 -1.984
N 0.221 1.363 -2.290
C -0.142 2.598 -1.606
Si -0.476 2.376 0.239
C -0.715 4.065 0.999
C 0.962 1.503 1.038
C -2.082 1.414 0.467
P -2.291 -0.127 -0.509
C -3.800 -0.812 0.279
C -1.037 -1.173 0.338
C -0.120 -1.875 -0.399
C 0.888 -2.610 0.270
N 1.835 -3.290 -0.427
C 2.732 -3.924 0.294
N 2.825 -3.987 1.648
C 1.911 -3.328 2.324
C 0.894 -2.601 1.674
C -0.130 -1.854 2.308
F -0.136 -1.855 3.641
N -1.044 -1.177 1.714
H 2.474 -0.198 -3.892
H 2.150 -1.062 -2.395
H 0.828 -0.758 -3.539
H -0.511 0.731 -2.564
H -1.007 3.034 -2.111
H 0.691 3.290 -1.734
H -0.950 3.987 2.061
H -1.529 4.608 0.517
H 0.192 4.664 0.901
H 1.861 2.114 0.947
H 0.765 1.322 2.096
H 1.175 0.547 0.559
H -2.221 1.188 1.529
H -2.901 2.074 0.160
H -4.641 -0.164 0.037
H -3.681 -0.866 1.361
H -4.006 -1.806 -0.117
H -0.139 -1.862 -1.479
H 3.495 -4.466 -0.247
H 1.963 -3.358 3.405